Isomers of C10H15F3N4O (calculated, gas phase, 298.15 K, machine-learned potential, ±0.3 kcal/mol)

isomer: ΔH relative to the lowest isomer listed (kcal/mol)
C[C@H]1CCNC[C@@H]1CN(c1cnno1)C(F)(F)F: 0.0
C[C@H]1CCNC[C@H]1CN(c1cnno1)C(F)(F)F: 0.2